## Electron affinities of radicals, computed (isolated molecules, 298.15 K, machine-learned potential, ±2 kJ/mol)

radical: anion; electron affinity (kJ/mol)
CC1CCC([S])CC1: CC1CCC([S-])CC1; 203
[NH]C(=O)c1cnc(C=O)nc1: [NH-]C(=O)c1cnc(C=O)nc1; 364
O=C([CH]c1ncsn1)n1ncnn1: O=C([CH-]c1ncsn1)n1ncnn1; 311
[CH2]C(=O)CC(N)Cc1ccccc1: [CH2-]C(=O)CC(N)Cc1ccccc1; 206
CC(=O)[CH]C(N)Cc1ccccc1: CC(=O)[CH-]C(N)Cc1ccccc1; 198
CC(=O)CC([NH])Cc1ccccc1: CC(=O)CC([NH-])Cc1ccccc1; 141
[N-]=[N+]=NC(=O)[CH]OC(F)(F)F: [N-]=[N+]=NC(=O)[CH-]OC(F)(F)F; 256
C[CH]C(N)=O: C[CH-]C(N)=O; 127
CCC([NH])=O: CCC([NH-])=O; 265
COC(=O)[C](O)C(=O)OCc1ccccc1: COC(=O)[C-](O)C(=O)OCc1ccccc1; 216
COC(=O)C([O])C(=O)OCc1ccccc1: COC(=O)C([O-])C(=O)OCc1ccccc1; 287
N#C[CH]NC(=O)C(N)CO: N#C[CH-]NC(=O)C(N)CO; 165
N#CC[N]C(=O)C(N)CO: N#CC[N-]C(=O)C(N)CO; 379
N#CCNC(=O)[C](N)CO: N#CCNC(=O)[C-](N)CO; 174
N#CCNC(=O)C([NH])CO: N#CCNC(=O)C([NH-])CO; 231
O=C1C=C(C2CCC2)C=C[N]1: O=c1cc(C2CCC2)cc[n-]1; 261